# Calculated isomers (gas phase, 298.15 K)

## C8H15F3NP (±0.2 kcal/mol)

isomer: enthalpy above the lowest of these (kcal/mol)
- CP(C)[C@H]1CC[C@H](C(F)(F)F)CN1: 0.0
- CP(C)[C@H]1CC[C@@H](C(F)(F)F)CN1: 2.5

## C8H7N5O3S (±0.7 kcal/mol)

- COC(=O)c1cc(C(=O)Nc2nnsn2)c[nH]1: 0.0
- COC(=O)C(=O)c1cnc2snnc2c1NN: 34.6
- CS(=O)(=O)c1cnn(C(=O)c2cncnc2)n1: 39.8
- O=C(c1nnn[nH]1)S(=O)(=O)Nc1ccccc1: 45.5
- CCc1noc(C(=O)c2nc(/C=N/O)ns2)n1: 65.8
- CS[C@H](/C=C/c1cnno1)C(=O)c1nnno1: 105.7

## C9H8BrNO3 (±0.6 kcal/mol)

- O=C(O)c1cccc(C(=O)NCBr)c1: 0.0
- O=C(O)CC(=O)Nc1cccc(Br)c1: 1.6
- CC(=O)Oc1cc(Br)cc(C(C)=O)n1: 19.7
- O=C(CBr)OC(=O)Cc1ccncc1: 23.7
- O=C(CBr)Cc1ccc([N+](=O)[O-])cc1: 89.1